Conformers, calculated (isolated molecules, atoms numbered as in the SMILES, hydrogens last, from a machine-learned potential, ±0.4 kJ/mol)

**C(=C/[C@H]1ON[C@H]2CCS[C@H]12)/c1cnc2nc3c(cc2c1)CCCC3**

conformer: shape, relative energy (kJ/mol)
- 1: C1-C2-C3-O4 100°; C2-C1-C11-C12 -39°, 0.00
- 2: C1-C2-C3-O4 131°; C2-C1-C11-C12 -140°, 0.09
- 3: C1-C2-C3-O4 125°; C2-C1-C11-C12 43°, 1.11
- 4: C1-C2-C3-O4 96°; C2-C1-C11-C12 143°, 2.08

**C(=C/[C@H]1ON[C@H]2CCS[C@@H]12)/c1cnc2nc3c(cc2c1)CCCC3**

- 1: C1-C2-C3-O4 93°; C2-C1-C11-C12 144°, 0.00
- 2: C1-C2-C3-O4 96°; C2-C1-C11-C12 -35°, 6.70
- 3: C1-C2-C3-O4 102°; C2-C1-C11-C12 -42°, 8.36
- 4: C1-C2-C3-O4 -164°; C2-C1-C11-C12 -57°, 10.74
- 5: C1-C2-C3-O4 -32°; C2-C1-C11-C12 -118°, 14.69